## Reaction thermochemistry (computed, gas phase, 298.15 K, ±0.5 to 1.1 kcal/mol)

reaction: heat of reaction (kcal/mol)
c1ccc(-c2cc3cccc(C4CC4)c3[nH]2)cc1 + ClCl (chlorine) = Clc1ccc(C2CC2)c2[nH]c(-c3ccccc3)cc12 + Cl (hydrogen chloride): -30.5
c1ccc(-c2cc3cccc(C4CC4)c3[nH]2)cc1 + O[N+](=O)[O-] (nitric acid) = O=[N+]([O-])c1c(-c2ccccc2)[nH]c2c(C3CC3)cccc12 + O (water): -28.9
c1ccc(-c2cc3cccc(C4CC4)c3[nH]2)cc1 + O[N+](=O)[O-] (nitric acid) = O=[N+]([O-])c1ccc(C2CC2)c2[nH]c(-c3ccccc3)cc12 + O (water): -32.3
c1ccc(-c2cc3cccc(C4CC4)c3[nH]2)cc1 + ClCl (chlorine) = ClC1CC1c1cccc2cc(-c3ccccc3)[nH]c12 + Cl (hydrogen chloride): -29.3
CCn1ncc2ccc(C(F)(F)F)cc21 + ClCl (chlorine) = CC(Cl)n1ncc2ccc(C(F)(F)F)cc21 + Cl (hydrogen chloride): -29.4
CCn1ncc2ccc(C(F)(F)F)cc21 + ClCl (chlorine) = FC(F)(F)c1ccc2cnn(CCCl)c2c1 + Cl (hydrogen chloride): -27.6
CCn1ncc2ccc(C(F)(F)F)cc21 + O[N+](=O)[O-] (nitric acid) = CCn1ncc2cc([N+](=O)[O-])c(C(F)(F)F)cc21 + O (water): -22.3
CCn1ncc2ccc(C(F)(F)F)cc21 + C (methane) = CCn1ncc2ccc(C)cc21 + FC(F)F (fluoroform): 5.7
CSCOC(=O)COC(C)=O + C (methane) = CC (ethane) + CSCOC(=O)COC=O: 10.3
CSCOC(=O)COC(C)=O + ClCl (chlorine) = CC(=O)OCC(=O)OCSCCl + Cl (hydrogen chloride): -25.6
CSCOC(=O)COC(C)=O + OO (hydrogen peroxide) = CC(=O)OCC(=O)OCS(C)=O + O (water): -49.8
CSCOC(=O)COC(C)=O + O (water) = CC(=O)OCC(=O)O + CSCO: 2.8
CN=C(Cc1ccc(C)cc1)OC + [H][H] (hydrogen) = CNC(Cc1ccc(C)cc1)OC: -12.9
CN=C(Cc1ccc(C)cc1)OC + C (methane) = CN=C(C)OC + Cc1ccc(C)cc1: 2.0
CN=C(Cc1ccc(C)cc1)OC + O[N+](=O)[O-] (nitric acid) = CN=C(Cc1ccc(C)c([N+](=O)[O-])c1)OC + O (water): -29.0
CN=C(Cc1ccc(C)cc1)OC + ClCl (chlorine) = CN=C(Cc1ccc(CCl)cc1)OC + Cl (hydrogen chloride): -27.3
C1=CC=CC(Oc2ccccc2)C=C1 + Cl (hydrogen chloride) = ClC1C=CC(Oc2ccccc2)C=CC1: -2.9
C1=CC=CC(Oc2ccccc2)C=C1 + [H][H] (hydrogen) = C1=CC(Oc2ccccc2)C=CCC1: -16.7
C1=CC=CC(Oc2ccccc2)C=C1 + O[N+](=O)[O-] (nitric acid) = O=[N+]([O-])c1cccc(OC2C=CC=CC=C2)c1 + O (water): -31.0
C1=CC=CC(Oc2ccccc2)C=C1 + BrBr (bromine) = BrC1C=CC(Oc2ccccc2)C=CC1Br: -16.1
OCC1COC(Cl)C1 = O=CC1COC(Cl)C1 + [H][H] (hydrogen): 18.2
OCC1COC(Cl)C1 + ClCl (chlorine) = OCC1(Cl)COC(Cl)C1 + Cl (hydrogen chloride): -31.4
OCC1COC(Cl)C1 = OCC1C=COC1 + Cl (hydrogen chloride): 15.1
OCC1COC(Cl)C1 + ClCl (chlorine) = OCC1COC(Cl)C1Cl + Cl (hydrogen chloride): -28.9